# Calculated electron affinities of radicals (gas phase, 298.15 K, machine-learned potential, ±0.4 kcal/mol)

radical	anion	electron affinity (kcal/mol)
CCC[N]CCO	CCC[N-]CCO	29.1
CCCNCC[O]	CCCNCC[O-]	46.5